Acidities of C=CN1CCC(O)CC1 (calculated, gas phase, 298.15 K, ±0.5 kcal/mol)

ion formed,atom,deprotonation enthalpy (kcal/mol)
C=CN1CCC([O-])CC1,O,368.8